Bond strengths of CSC1(CN)CS1, computed (gas phase, 298.15 K, some bonds left out, ±1.8 kJ/mol):

bond: radicals formed | bond dissociation enthalpy (kJ/mol)
- C-H: CSC1(CN)[CH]S1 + [H] | 425.8
- N-H: CSC1(C[NH])CS1 + [H] | 423.1
- C-H: [CH2]SC1(CN)CS1 + [H] | 399.8
- C-C: CS[C]1CS1 + [CH2]N | 337.8
- C-S: C[S] + NC[C]1CS1 | 315.1
- C-S: [CH3] + NCC1([S])CS1 | 296.2